Geometry and vibrations, computed (gas phase, Å, at the energy minimum):

O=C1NC(=O)[C@H](c2ccc(F)cc2)[C@@H]1[C@H]1CO1, C12H10FNO3

Harmonic vibrations (cm^-1): 33, 37, 63, 88, 129, 149, 172, 185, 237, 262, 369, 386, 397, 411, 423, 461, 514, 536, 570, 627, 638, 648, 665, 716, 750, 758, 768, 823, 829, 846, 857, 895, 923, 940, 957, 962, 977, 1036, 1053, 1098, 1108, 1117, 1172, 1183, 1183, 1196, 1221, 1234, 1265, 1270, 1302, 1311, 1326, 1337, 1360, 1370, 1383, 1434, 1453, 1534, 1556, 1644, 1661, 1800, 1844, 3044, 3086, 3128, 3142, 3177, 3200, 3217, 3220, 3234, 3625
Zero-point energy: 5.550 eV
Entropy at 298.15 K (vibrations below 60 cm^-1 counted as 60): 493.5 J/(mol K)
Rotational constants (GHz): 0.943, 0.306, 0.271

27
C12H10FNO3
O 0.7492 1.5197 1.5918
C -1.6587 -1.3071 -1.0858
C -2.2175 1.4058 -1.3110
H 0.8578 -1.8811 -0.9364
C -3.2106 0.4553 -1.4676
H -0.1440 1.7149 -0.9034
H 0.2498 1.2489 3.6401
N 2.9258 -0.0300 -0.3546
H 3.8220 0.3635 -0.5922
C 1.1479 -0.8468 0.9316
C 0.9252 0.8914 2.8743
H 1.0326 -1.8302 1.3874
C 0.7486 -0.8574 -0.5682
C -0.6334 -0.3796 -0.9146
C 2.6268 -0.4814 0.9129
O 3.4081 -0.5496 1.8281
H -0.7086 -0.0051 1.7278
H -3.7616 -1.6081 -1.4986
H 1.9532 0.7263 3.1628
C 1.8737 -0.0870 -1.2532
H -2.4578 2.4537 -1.4079
C -0.9256 0.9798 -1.0328
H -1.4422 -2.3647 -1.0074
F -4.4608 0.8631 -1.7367
C 0.3641 0.1532 1.7465
O 1.8953 0.3515 -2.3719
C -2.9594 -0.8991 -1.3612

O=C1NC(=O)[C@H](c2ccc(F)cc2)[C@@H]1[C@@H]1CO1, C12H10FNO3

Harmonic vibrations (cm^-1): 28, 35, 53, 75, 127, 139, 159, 170, 249, 281, 302, 374, 403, 418, 420, 451, 485, 529, 580, 622, 643, 649, 672, 699, 719, 761, 794, 828, 841, 853, 857, 892, 916, 947, 957, 966, 976, 1036, 1052, 1097, 1120, 1150, 1163, 1178, 1185, 1212, 1216, 1229, 1264, 1271, 1293, 1303, 1312, 1328, 1348, 1359, 1375, 1451, 1462, 1537, 1555, 1643, 1660, 1803, 1844, 3052, 3098, 3122, 3148, 3184, 3190, 3217, 3218, 3220, 3620
Zero-point energy: 5.541 eV
Entropy at 298.15 K (vibrations below 60 cm^-1 counted as 60): 498.7 J/(mol K)
Rotational constants (GHz): 0.688, 0.359, 0.278

27
C12H10FNO3
H 1.1590 -1.5079 1.5830
C -1.4672 2.0915 0.0249
O 1.9194 2.8502 -0.0696
H 1.0776 0.9587 1.7141
H -3.6115 -1.3230 1.0378
H 1.1039 0.8977 -1.9641
C 1.6746 -1.1398 -2.2284
C 0.5661 0.9789 0.7535
C 1.3160 -1.3993 0.5183
C -1.6861 -0.3137 0.7092
C -2.8880 -0.6428 1.4653
H 1.8266 -1.0598 -3.2942
H -3.2667 0.0664 2.1896
F 2.2928 -3.4007 -2.3158
O -1.6256 -1.2373 1.7978
O -2.6017 2.3179 -0.3072
H -1.2053 1.3104 1.9598
H 1.9114 -3.4564 0.2354
C -0.9721 0.9827 0.9436
N -0.3607 2.8375 -0.3397
C 1.2643 -0.0499 -1.4674
H -0.4295 3.6930 -0.8675
C 1.0786 -0.1670 -0.0915
C 1.7270 -2.4975 -0.2250
C 1.8964 -2.3443 -1.5894
H -1.5506 -0.7679 -0.2657
C 0.8513 2.3226 0.0934

C=C[C@H](C)S/C=C/NC(C)=O, C8H13NOS

Harmonic vibrations (cm^-1): 28, 40, 46, 52, 91, 118, 123, 192, 228, 251, 280, 305, 321, 338, 402, 456, 496, 513, 614, 640, 652, 738, 814, 846, 880, 933, 982, 983, 996, 1001, 1017, 1052, 1058, 1107, 1191, 1194, 1238, 1249, 1284, 1304, 1314, 1328, 1404, 1410, 1460, 1475, 1496, 1500, 1504, 1517, 1684, 1685, 1770, 3039, 3054, 3065, 3119, 3127, 3130, 3140, 3146, 3151, 3165, 3226, 3236, 3644
Zero-point energy: 5.383 eV
Entropy at 298.15 K (vibrations below 60 cm^-1 counted as 60): 494.1 J/(mol K)
Rotational constants (GHz): 2.065, 0.354, 0.320

24
C8H13NOS
C 3.4521 -0.2684 3.3346
H 0.2908 -1.1879 -0.3630
C -1.8878 0.4839 -1.6598
H -2.2667 2.2625 -2.8347
C 2.8189 0.5758 2.2587
H -2.3350 0.7554 -3.7554
H 3.5850 0.3428 4.2213
H -3.6585 1.1799 -2.6651
C -2.2734 -0.9561 -1.6067
O 3.0340 1.7636 2.1400
C -2.7091 -1.5727 -0.5080
H 4.4344 -0.5915 2.9919
H 2.8619 -1.1498 3.5781
C 1.3701 0.5012 0.3156
H -2.8161 -1.0376 0.4268
H -2.1630 -1.5071 -2.5350
H 1.6233 1.5440 0.1976
N 1.9971 -0.1105 1.3957
C 0.5419 -0.1435 -0.5141
S -0.0868 0.6434 -1.9437
H -2.1085 0.9644 -0.7060
H -2.9751 -2.6197 -0.5178
C -2.5786 1.2199 -2.7998
H 1.8491 -1.0920 1.5487

COC(=O)c1ccc2c(c1)C[C@H](C(F)(F)F)S2, C11H9F3O2S

Harmonic vibrations (cm^-1): 32, 48, 60, 76, 119, 136, 161, 179, 200, 244, 261, 292, 293, 325, 354, 401, 426, 511, 518, 523, 533, 556, 574, 626, 688, 710, 727, 776, 789, 818, 846, 852, 898, 934, 979, 992, 1020, 1037, 1078, 1136, 1146, 1162, 1186, 1193, 1204, 1214, 1228, 1240, 1277, 1313, 1314, 1329, 1339, 1386, 1459, 1480, 1485, 1496, 1508, 1509, 1617, 1649, 1774, 3053, 3066, 3110, 3117, 3149, 3180, 3198, 3199, 3223
Zero-point energy: 5.054 eV
Entropy at 298.15 K (vibrations below 60 cm^-1 counted as 60): 518.8 J/(mol K)
Rotational constants (GHz): 1.067, 0.200, 0.185

26
C11H9F3O2S
F -0.6090 4.6901 0.7209
C -1.5812 -4.7698 0.0968
H -0.6244 -0.3001 1.7971
H 0.4164 -2.2583 -1.8555
S 1.9622 2.3884 -1.2137
O -1.4490 -2.6383 1.5917
H -1.1297 -5.1496 1.0093
F 0.3002 4.9441 -1.2148
H -1.4895 -5.4909 -0.7070
C -0.0544 4.0316 -0.3088
C -0.1692 -1.3927 0.0149
H 1.5365 2.0155 1.9064
H -0.1629 2.4393 1.7291
C 1.1384 3.2285 0.1739
C -0.8996 -2.5827 0.5180
C 0.5391 0.8687 0.4096
F -1.0045 3.2670 -0.8473
C 1.1593 0.8715 -0.8408
C 0.4604 -1.3805 -1.2293
C 0.7311 2.1443 1.1815
C -0.1292 -0.2637 0.8364
O -0.8843 -3.6034 -0.3536
H 1.8336 3.9462 0.6035
H 1.6054 -0.2271 -2.6379
C 1.1292 -0.2436 -1.6682
H -2.6247 -4.5349 0.2875

FC(F)(F)Oc1cccc2cc(Cc3ccccc3)ccc12, C18H13F3O

Harmonic vibrations (cm^-1): 12, 27, 31, 47, 52, 81, 108, 158, 167, 208, 266, 278, 304, 328, 341, 410, 416, 426, 442, 496, 499, 508, 528, 554, 580, 608, 628, 633, 638, 644, 703, 708, 713, 757, 766, 780, 812, 830, 841, 855, 860, 893, 911, 924, 932, 956, 969, 986, 988, 989, 1006, 1019, 1050, 1057, 1098, 1100, 1169, 1172, 1181, 1186, 1199, 1207, 1208, 1219, 1237, 1257, 1266, 1289, 1300, 1332, 1335, 1363, 1386, 1407, 1419, 1468, 1482, 1488, 1505, 1534, 1547, 1624, 1633, 1651, 1656, 1684, 3028, 3067, 3170, 3171, 3171, 3181, 3184, 3186, 3195, 3203, 3207, 3213, 3221
Zero-point energy: 7.224 eV
Entropy at 298.15 K (vibrations below 60 cm^-1 counted as 60): 565.4 J/(mol K)
Rotational constants (GHz): 0.771, 0.121, 0.112

35
C18H13F3O
H 0.8473 0.8653 -3.0672
C 0.7897 0.3044 3.9637
F 0.8478 4.5475 4.3576
H -3.1379 -2.8748 -3.2166
C -0.0568 0.5543 -2.5381
H 0.3668 -1.7967 4.1883
C -2.1040 -2.5620 -3.2602
O 1.2751 2.6099 3.5208
H 0.9741 -3.7337 -4.0451
C 0.0840 -0.3165 -0.1592
C 0.3150 -0.1185 1.2267
F -0.0690 2.8383 5.2876
H 0.9856 0.4754 5.0113
H 1.0200 3.2265 1.1077
H 0.6065 2.8263 -1.2762
C 0.8773 1.3410 3.0770
C -0.4316 -0.8371 -2.9621
C 0.2114 -1.1845 2.1527
F -0.7598 3.5048 3.3715
C -1.1211 -3.4580 -3.6681
C 0.7573 2.2392 0.7582
H -0.8421 1.2531 -2.8373
H -1.3875 -4.4688 -3.9422
C 0.5450 -1.7424 -3.3734
H -0.1752 -1.3102 -0.5011
H -0.0518 -2.1678 1.7869
C 0.6542 1.1771 1.6907
C 0.5262 2.0093 -0.5702
H -2.5261 -0.5671 -2.5907
C 0.4429 -0.9778 3.4880
C 0.2050 -3.0444 -3.7257
C -1.7592 -1.2613 -2.9104
H 1.5790 -1.4245 -3.4165
C 0.3299 3.3550 4.1239
C 0.1823 0.7188 -1.0521

COC[C@H](C=O)Cc1ccco1, C9H12O3

Harmonic vibrations (cm^-1): 28, 43, 70, 95, 98, 127, 184, 201, 227, 292, 342, 354, 422, 584, 610, 611, 660, 744, 777, 816, 831, 875, 886, 900, 928, 950, 957, 1024, 1053, 1100, 1105, 1140, 1171, 1179, 1186, 1208, 1234, 1244, 1262, 1286, 1305, 1342, 1391, 1415, 1422, 1426, 1475, 1482, 1501, 1511, 1526, 1554, 1648, 1785, 2911, 2976, 2998, 3021, 3025, 3056, 3072, 3130, 3146, 3257, 3268, 3291
Zero-point energy: 5.377 eV
Entropy at 298.15 K (vibrations below 60 cm^-1 counted as 60): 462.9 J/(mol K)
Rotational constants (GHz): 1.336, 0.628, 0.485

24
C9H12O3
H -1.9180 1.5323 -1.2302
C 1.0992 2.7637 -1.5237
H 2.0011 3.2519 -1.8425
H 1.2090 -2.1488 0.2321
H 0.6849 -0.8211 -0.8212
H -0.4392 2.9867 -3.0377
C -0.1239 2.6096 -2.0813
H -0.0709 1.5202 2.0457
H 1.7195 -0.0007 1.2435
H -0.4313 -3.5724 -0.8211
C 0.4965 -1.3186 0.1368
H 1.0375 -2.0422 2.6510
O -0.8244 -1.8054 0.1868
C 0.5181 -1.0667 2.5942
C -0.0836 1.6132 -0.0783
H -0.9493 -2.2095 -1.8392
H -2.1206 -3.0209 -0.7745
O 1.1474 2.1617 -0.3023
C 0.6772 -0.3394 1.2805
H -1.2868 0.5305 1.2602
C -0.8958 1.8543 -1.1377
C -0.2550 0.8682 1.1921
O -0.1031 -0.6475 3.5377
C -1.0884 -2.6989 -0.8709